Isomers of C9H18N2O2 (computed, gas phase, 298.15 K, ±0.01 eV)

isomer	ΔH relative to the lowest isomer listed (eV)
COC(=O)[C@H]1CNC[C@H](N(C)C)C1	0.000
COC(=O)[C@H]1CNC[C@@H](N(C)C)C1	0.021